Proton affinities of CC(C)(C(=O)Oc1ccccc1)C1CCCCC1NN (computed, isolated molecules, 298.15 K, ±0.7 kcal/mol):

ion formed: atom, proton affinity (kcal/mol)
- CC(C)(C(=O)Oc1ccccc1)C1CCCCC1[NH2+]N: N, 232.4
- CC(C)(C(=O)Oc1ccccc1)C1CCCCC1N[NH3+]: N, 227.3